A distorted molecule, calculated positions (Å) and forces (kcal/mol/Å, ±0.2). Atoms in the order of the SMILES, hydrogens last

**O=[N+]([O-])N1CCO[C@H](CO)C1**

Energy above the relaxed shape: 7.4 kcal/mol

atom  x (Å)   y (Å)   z (Å)   Fx (kcal/mol/Å)  Fy (kcal/mol/Å)  Fz (kcal/mol/Å)
O1    1.007   3.344   -0.714  8.8              4.4              5.8
N2    1.466   2.214   -0.612  -60.2            8.5              -16.0
O3    2.609   1.895   -0.619  41.2             -10.2            5.4
N4    0.487   1.191   -0.651  14.0             -16.7            16.3
C5    -0.837  1.618   -0.171  28.6             -13.3            4.4
C6    -1.739  0.461   -0.381  -28.3            -24.2            2.5
O7    -1.282  -0.716  0.289   -6.5             9.8              1.0
C8    -0.016  -1.125  -0.207  -32.4            -21.1            -29.6
C9    0.331   -2.373  0.543   -40.6            -31.3            -5.7
O10   0.379   -2.202  1.931   -19.1            16.0             12.5
C11   0.974   -0.080  -0.019  51.9             41.7             -29.9
H12   -0.802  1.899   0.875   0.8              1.4              7.5
H13   -1.139  2.448   -0.745  -9.6             21.0             -14.3
H14   -2.747  0.677   0.007   10.4             -2.1             -0.5
H15   -1.854  0.212   -1.441  3.4              4.6              -1.7
H16   -0.125  -1.357  -1.310  3.5              2.5              22.1
H17   1.267   -2.752  0.207   19.4             -6.6             -2.7
H18   -0.462  -3.144  0.294   18.9             16.4             2.0
H19   -0.496  -1.828  2.185   23.3             -9.4             -5.2
H20   1.209   0.073   1.014   -2.3             4.0              19.5
H21   1.953   -0.344  -0.505  -25.1            4.5              6.6